Calculated effects of one substituent (isolated molecules, 298.15 K, ±3 kJ/mol):

Bond dissociation enthalpy

substituent,molecule,product,bond dissociation enthalpy (kJ/mol)
methylthio,CSc1ccc(-c2ccc(N)cc2)o1,CSc1c[c]c(-c2ccc(N)cc2)o1 + [H],498.9
tert-butyl,CC(C)(C)c1ccc(-c2ccc(N)cc2)o1,CC(C)(C)c1c[c]c(-c2ccc(N)cc2)o1 + [H],499.2
silyl,Nc1ccc(-c2ccc([SiH3])o2)cc1,Nc1ccc(-c2[c]cc([SiH3])o2)cc1 + [H],499.8
2-oxopropyl,CC(=O)Cc1ccc(-c2ccc(N)cc2)o1,CC(=O)Cc1c[c]c(-c2ccc(N)cc2)o1 + [H],500.2
H,Nc1ccc(-c2ccco2)cc1,Nc1ccc(-c2[c]cco2)cc1 + [H],500.2
ethynyl,C#Cc1ccc(-c2ccc(N)cc2)o1,C#Cc1c[c]c(-c2ccc(N)cc2)o1 + [H],500.8

Deprotonation enthalpy

substituent,molecule,product,deprotonation enthalpy (kJ/mol)
nitro,CC(=O)OC(C)CC[N+](=O)[O-],CC(=O)OC(C)C[CH-][N+](=O)[O-],1462.5
formyl,CC(=O)OC(C)CCC=O,CC(=O)OC(C)C[CH-]C=O,1494.0
acetyl,CC(=O)CCC(C)OC(C)=O,CC(=O)[CH-]CC(C)OC(C)=O,1514.4
methylsulfonyl,CC(=O)OC(C)CCS(C)(=O)=O,CC(=O)OC(C)C[CH-]S(C)(=O)=O,1519.0
carboxy,CC(=O)OC(C)CCC(=O)O,CC(=O)OC(C)C[CH-]C(=O)O,1520.5
methoxycarbonyl,COC(=O)CCC(C)OC(C)=O,COC(=O)[CH-]CC(C)OC(C)=O,1529.9
cyano,CC(=O)OC(C)CCC#N,CC(=O)OC(C)C[CH-]C#N,1541.2
carbamoyl,CC(=O)OC(C)CCC(N)=O,CC(=O)OC(C)C[CH-]C(N)=O,1548.5

Diels-Alder reaction with 1,3-butadiene with C=CC=C

substituent,molecule,product,reaction enthalpy (kJ/mol)
aminomethyl,C=CC(F)OC(=O)CCN,NCCC(=O)OC(F)C1CC=CCC1,-179.4
difluoromethyl,C=CC(F)OC(=O)CC(F)F,O=C(CC(F)F)OC(F)C1CC=CCC1,-177.6
propynyl,C=CC(F)OC(=O)CC#CC,CC#CCC(=O)OC(F)C1CC=CCC1,-177.2
fluoro,C=CC(F)OC(=O)CF,O=C(CF)OC(F)C1CC=CCC1,-176.9
H,C=CC(F)OC(C)=O,CC(=O)OC(F)C1CC=CCC1,-176.6
4-pyridyl,C=CC(F)OC(=O)Cc1ccncc1,O=C(Cc1ccncc1)OC(F)C1CC=CCC1,-176.1